## Enthalpies of isomers, computed (gas phase, 298.15 K)

### C11H21BrN2O2 (±0.03 eV)

isomer: relative enthalpy (eV)
CO[C@H]1CNCN(C(C)=O)[C@@H]1[C@H](C)CCBr: 0.000
CCO[C@H]1[C@@H](N)C[C@H](Br)CC[C@@]2(O)[C@@H]1[N@]2C: 1.268

### C11H18O2 (±0.01 eV)

C=C[C@H](O/C=C/C(C)(C)C)C(C)=O: 0.000
C=C[C@H](O/C=C\C(C)(C)C)C(C)=O: 0.073

### C9H16F2NO3P (±0.011 eV)

C[C@H]([C@H]1CC[C@@H]([P@@](C)CC(F)F)O1)[N+](=O)[O-]: 0.000
C[C@H]([C@H]1CC[C@H]([P@](C)CC(F)F)O1)[N+](=O)[O-]: 0.007
C[C@H]([C@H]1CC[C@H]([P@@](C)CC(F)F)O1)[N+](=O)[O-]: 0.009
C[C@H]([C@H]1CC[C@@H]([P@](C)CC(F)F)O1)[N+](=O)[O-]: 0.021

### C11H15NO (±0.02 eV)

O[C@H]1CCN(Cc2ccccc2)C1: 0.000
c1ccc(CN2CCOCC2)cc1: 0.303
CO[C@H]1CCN(c2ccccc2)C1: 0.308
CON1CC[C@H](c2ccccc2)C1: 1.542

### C15H16O (±0.011 eV)

C=C[C@H](C#CC)OC/C=C/c1ccccc1: 0.000
C=C[C@H](C#CC)OC/C=C\c1ccccc1: 0.040

### C11H15F2NO2 (±0.03 eV)

CC[C@H]1CCC[C@@H](C(F)(F)C(=O)O)[C@H]1C#N: 0.000
COC(CC(F)F)(OC)c1ccc(N)cc1: 1.094
C#C[C@H]1C[C@@H](C(F)(F)OCC(N)=O)C[C@H]1C: 1.356

### C13H16OS (±0.011 eV)

C=C[C@H](OC/C=C/c1cccs1)C1CC1: 0.000
C=C[C@H](OC/C=C\c1cccs1)C1CC1: 0.061

### C5H6O (±0.007 eV)

C/C=C/C=C=O: 0.000
C/C=C\C=C=O: 0.015